**Interaction energies, computed (isolated molecules, molecules kept rigid in the shapes that they have in contact, zero with the same shapes far apart, from a machine-learned potential, ±0.004 eV)**

**CNC(C)=O and OCCO, O···H**

| distance (Å) | energy (eV) |
| --- | --- |
| 1.52 | -0.392 |
| 1.72 | -0.566 |
| 1.92 | -0.605 |
| 2.12 | -0.581 |
| 2.32 | -0.530 |
| 2.62 | -0.437 |
| 2.92 | -0.346 |
| 3.42 | -0.225 |
| 3.92 | -0.144 |
| 4.92 | -0.060 |
| 5.92 | -0.028 |
| 7.92 | -0.009 |

**C/C=C/C(N)=O and C=O, H···O**

| distance (Å) | energy (eV) |
| --- | --- |
| 1.58 | -0.122 |
| 1.78 | -0.320 |
| 1.98 | -0.363 |
| 2.18 | -0.340 |
| 2.38 | -0.296 |
| 2.68 | -0.225 |
| 2.98 | -0.167 |
| 3.48 | -0.104 |
| 3.98 | -0.067 |
| 4.98 | -0.032 |
| 5.98 | -0.017 |
| 7.98 | -0.007 |

**CNC and O=C=O, N···C**

| distance (Å) | energy (eV) |
| --- | --- |
| 2.41 | -0.068 |
| 2.61 | -0.161 |
| 2.81 | -0.183 |
| 3.01 | -0.172 |
| 3.21 | -0.148 |
| 3.51 | -0.111 |
| 3.81 | -0.079 |
| 4.31 | -0.045 |
| 4.81 | -0.027 |
| 5.81 | -0.011 |
| 6.81 | -0.005 |
| 8.81 | -0.002 |

**CC/C=C/OC and COC, C···C**

| distance (Å) | energy (eV) |
| --- | --- |
| 3.09 | -0.064 |
| 3.29 | -0.137 |
| 3.49 | -0.153 |
| 3.69 | -0.144 |
| 3.89 | -0.126 |
| 4.19 | -0.097 |
| 4.49 | -0.072 |
| 4.99 | -0.043 |
| 5.49 | -0.026 |
| 6.49 | -0.011 |
| 7.49 | -0.006 |
| 9.49 | -0.002 |

**SC1C=CC=C1 and CNC(C)=O, S···O**

| distance (Å) | energy (eV) |
| --- | --- |
| 3.17 | -0.129 |
| 3.37 | -0.211 |
| 3.57 | -0.230 |
| 3.77 | -0.218 |
| 3.97 | -0.194 |
| 4.27 | -0.151 |
| 4.57 | -0.114 |
| 5.07 | -0.069 |
| 5.57 | -0.042 |
| 6.57 | -0.016 |
| 7.57 | -0.007 |
| 9.57 | -0.002 |

**C=NCC1CC1 and COC, C···C**

| distance (Å) | energy (eV) |
| --- | --- |
| 3.22 | -0.087 |
| 3.42 | -0.152 |
| 3.62 | -0.168 |
| 3.82 | -0.159 |
| 4.02 | -0.140 |
| 4.32 | -0.109 |
| 4.62 | -0.082 |
| 5.12 | -0.049 |
| 5.62 | -0.029 |
| 6.62 | -0.011 |
| 7.62 | -0.005 |
| 9.62 | -0.001 |